Bond lengths and angles of O=[N+]([O-])[C@@H]1CCN(C2CC2)C1 (computed, isolated molecules, atoms numbered as in the SMILES, hydrogens last):

{"bond": "O1=N2", "length_angstrom": 1.222}
{"bond": "N2-O3", "length_angstrom": 1.221}
{"bond": "N2-C4", "length_angstrom": 1.499}
{"bond": "C4-C5", "length_angstrom": 1.536}
{"bond": "C5-C6", "length_angstrom": 1.523}
{"bond": "C6-N7", "length_angstrom": 1.460}
{"bond": "N7-C8", "length_angstrom": 1.429}
{"bond": "C8-C9", "length_angstrom": 1.498}
{"bond": "C9-C10", "length_angstrom": 1.506}
{"bond": "N7-C11", "length_angstrom": 1.456}
{"bond": "C11-C4", "length_angstrom": 1.537}
{"bond": "C10-C8", "length_angstrom": 1.496}

{"angle": "O1-N2-O3", "value_degrees": 125.1}
{"angle": "O1-N2-C4", "value_degrees": 117.6}
{"angle": "O3-N2-C4", "value_degrees": 117.2}
{"angle": "N2-C4-C5", "value_degrees": 112.0}
{"angle": "N2-C4-C11", "value_degrees": 108.7}
{"angle": "C5-C4-C11", "value_degrees": 105.0}
{"angle": "C4-C5-C6", "value_degrees": 103.8}
{"angle": "C5-C6-N7", "value_degrees": 102.1}
{"angle": "C6-N7-C8", "value_degrees": 114.2}
{"angle": "C6-N7-C11", "value_degrees": 104.5}
{"angle": "C8-N7-C11", "value_degrees": 113.1}
{"angle": "N7-C8-C9", "value_degrees": 117.4}
{"angle": "N7-C8-C10", "value_degrees": 117.3}
{"angle": "C9-C8-C10", "value_degrees": 60.4}